Conformers, computed (gas phase, atoms numbered as in the SMILES, hydrogens last, machine-learned potential, ±0.1 kcal/mol)

C[S@@](=O)CC(=O)OC(=O)COc1ccccc1:

conformer  shape                                                                                        relative energy (kcal/mol)
1          C1-S2-C4-C5 -77°; S2-C4-C5-O6 81°; C4-C5-O7-C8 167°; C5-O7-C8-O9 111°; O7-C8-C10-O11 -176°   0.00
2          C1-S2-C4-C5 -52°; S2-C4-C5-O6 81°; C4-C5-O7-C8 171°; C5-O7-C8-O9 131°; O7-C8-C10-O11 -25°    0.59
3          C1-S2-C4-C5 174°; S2-C4-C5-O6 -19°; C4-C5-O7-C8 -155°; C5-O7-C8-O9 -140°; O7-C8-C10-O11 20°  1.08
4          C1-S2-C4-C5 77°; S2-C4-C5-O6 -23°; C4-C5-O7-C8 -154°; C5-O7-C8-O9 -139°; O7-C8-C10-O11 23°   1.80

CCc1nc(CO)c[nH]1:

conformer  shape                                                  relative energy (kcal/mol)
1          C1-C2-C3-N4 -52°; N4-C5-C6-O7 51°; C5-C6-O7-H17 -41°   0.00
2          C1-C2-C3-N4 102°; N4-C5-C6-O7 52°; C5-C6-O7-H17 -42°   0.07
3          C1-C2-C3-N4 -125°; N4-C5-C6-O7 -53°; C5-C6-O7-H17 43°  0.16
4          C1-C2-C3-N4 88°; N4-C5-C6-O7 -163°; C5-C6-O7-H17 61°   1.33
5          C1-C2-C3-N4 87°; N4-C5-C6-O7 180°; C5-C6-O7-H17 -180°  1.75

CC(=O)CC[C@@H](C(=O)O)C1CC1:

conformer  shape                                                                                       relative energy (kcal/mol)
1          C1-C2-C4-C5 -175°; C2-C4-C5-C6 68°; C4-C5-C6-C7 66°; C5-C6-C7-O8 30°; C6-C7-O9-H21 -176°    0.00
2          C1-C2-C4-C5 169°; C2-C4-C5-C6 -63°; C4-C5-C6-C7 -172°; C5-C6-C7-O8 38°; C6-C7-O9-H21 -177°  0.73
3          C1-C2-C4-C5 177°; C2-C4-C5-C6 177°; C4-C5-C6-C7 63°; C5-C6-C7-O8 32°; C6-C7-O9-H21 -176°    0.99
4          C1-C2-C4-C5 -173°; C2-C4-C5-C6 69°; C4-C5-C6-C7 63°; C5-C6-C7-O8 40°; C6-C7-O9-H21 -178°    1.39
5          C1-C2-C4-C5 154°; C2-C4-C5-C6 -85°; C4-C5-C6-C7 -67°; C5-C6-C7-O8 93°; C6-C7-O9-H21 177°    1.85

C[Si](C)(C)[C@@]1(S(N)(=O)=O)CCOC1:

conformer  shape                                                     relative energy (kcal/mol)
1          C1-Si2-C5-S6 53°; Si2-C5-S6-N7 173°; C5-S6-N7-H23 116°    0.00
2          C1-Si2-C5-S6 44°; Si2-C5-S6-N7 160°; C5-S6-N7-H23 83°     0.01
3          C1-Si2-C5-S6 -73°; Si2-C5-S6-N7 -76°; C5-S6-N7-H23 -127°  0.35

CC(=O)Oc1cc(C(C)(C)C)[nH]n1:

conformer  shape                                                 relative energy (kcal/mol)
1          C1-C2-O4-C5 -180°; C2-O4-C5-C6 0°; C6-C7-C8-C9 119°   0.00
2          C1-C2-O4-C5 4°; C2-O4-C5-C6 -112°; C6-C7-C8-C9 -102°  3.07
3          C1-C2-O4-C5 -5°; C2-O4-C5-C6 114°; C6-C7-C8-C9 -168°  3.11
4          C1-C2-O4-C5 -4°; C2-O4-C5-C6 114°; C6-C7-C8-C9 49°    3.12

N#CCCc1cnccn1:

conformer  shape                               relative energy (kcal/mol)
1          C2-C3-C4-C5 -65°; C3-C4-C5-C6 116°  0.00
2          C2-C3-C4-C5 180°; C3-C4-C5-C6 180°  0.56
3          C2-C3-C4-C5 60°; C3-C4-C5-C6 78°    1.96